# Effects of one substituent, computed (isolated molecules, 298.15 K, from a machine-learned potential, ±0.6 kcal/mol)

## Bond dissociation enthalpy

substituent      molecule                   product                             bond dissociation enthalpy (kcal/mol)
phenyl           CC(C)c1cccc(OCc2ccccc2)c1  CC(C)c1cccc([O])c1 + [CH2]c1ccccc1  53.8
methoxycarbonyl  COC(=O)COc1cccc(C(C)C)c1   [CH2]C(=O)OC + CC(C)c1cccc([O])c1   59.8
acetyl           CC(=O)COc1cccc(C(C)C)c1    [CH2]C(C)=O + CC(C)c1cccc([O])c1    59.9
cyclopropyl      CC(C)c1cccc(OCC2CC2)c1     CC(C)c1cccc([O])c1 + [CH2]C1CC1     64.1
amino            CC(C)c1cccc(OCN)c1         CC(C)c1cccc([O])c1 + [CH2]N         64.6
isopropyl        CC(C)COc1cccc(C(C)C)c1     [CH2]C(C)C + CC(C)c1cccc([O])c1     67.6
tert-butyl       CC(C)c1cccc(OCC(C)(C)C)c1  CC(C)c1cccc([O])c1 + [CH2]C(C)(C)C  68.3
methoxy          COCOc1cccc(C(C)C)c1        [CH2]OC + CC(C)c1cccc([O])c1        69.1

substituent    molecule                        product                                 bond dissociation enthalpy (kcal/mol)
dimethylamino  CC(=O)OCOC(=O)c1cccc(N(C)C)c1   CC(=O)OCOC(=O)c1cc[c]c(N(C)C)c1 + [H]   111.3
isopropyl      CC(=O)OCOC(=O)c1cccc(C(C)C)c1   CC(=O)OCOC(=O)c1cc[c]c(C(C)C)c1 + [H]   112.6
ethyl          CCc1cccc(C(=O)OCOC(C)=O)c1      CCc1[c]ccc(C(=O)OCOC(C)=O)c1 + [H]      112.6
amino          CC(=O)OCOC(=O)c1cccc(N)c1       CC(=O)OCOC(=O)c1cc[c]c(N)c1 + [H]       113.3
methoxy        COc1cccc(C(=O)OCOC(C)=O)c1      COc1[c]ccc(C(=O)OCOC(C)=O)c1 + [H]      113.3
ethynyl        C#Cc1cccc(C(=O)OCOC(C)=O)c1     C#Cc1[c]ccc(C(=O)OCOC(C)=O)c1 + [H]     114.1
carboxy        CC(=O)OCOC(=O)c1cccc(C(=O)O)c1  CC(=O)OCOC(=O)c1cc[c]c(C(=O)O)c1 + [H]  114.4
cyano          CC(=O)OCOC(=O)c1cccc(C#N)c1     CC(=O)OCOC(=O)c1cc[c]c(C#N)c1 + [H]     114.7

## Proton affinity

substituent  molecule                    product                         proton affinity (kcal/mol)
chloro       Clc1cccc(Cc2ccccc2)n1       Clc1cccc(Cc2ccccc2)[nH+]1       225.3
bromo        Brc1cccc(Cc2ccccc2)n1       Brc1cccc(Cc2ccccc2)[nH+]1       226.1
hydroxy      Oc1cccc(Cc2ccccc2)n1        Oc1cccc(Cc2ccccc2)[nH+]1        227.2
ethynyl      C#Cc1cccc(Cc2ccccc2)n1      C#Cc1cccc(Cc2ccccc2)[nH+]1      231.7
H            c1ccc(Cc2ccccn2)cc1         c1ccc(Cc2cccc[nH+]2)cc1         231.9
methyl       Cc1cccc(Cc2ccccc2)n1        Cc1cccc(Cc2ccccc2)[nH+]1        235.5
acetamido    CC(=O)Nc1cccc(Cc2ccccc2)n1  CC(=O)Nc1cccc(Cc2ccccc2)[nH+]1  236.2
ethyl        CCc1cccc(Cc2ccccc2)n1       CCc1cccc(Cc2ccccc2)[nH+]1       236.4